Bond dissociation enthalpies, computed (gas phase, 298.15 K, some bonds left out, ±0.02 eV)

C=Cc1cccc(C(F)(F)F)n1:

| bond | radicals formed | bond dissociation enthalpy (eV) |
| --- | --- | --- |
| C-C | vinyl radical ([CH]=C) + FC(F)(F)c1ccc[c]n1 | 4.927 |
| C-C | C=Cc1ccc[c]n1 + F[C](F)F | 4.509 |
| C-F | C=Cc1cccc([C](F)F)n1 + fluorine atom ([F]) | 5.172 |
| C-H | [CH]=Cc1cccc(C(F)(F)F)n1 + hydrogen atom ([H]) | 4.834 |
| C-H | C=[C]c1cccc(C(F)(F)F)n1 + hydrogen atom ([H]) | 4.626 |
| C-H | C=Cc1[c]ccc(C(F)(F)F)n1 + hydrogen atom ([H]) | 4.918 |
| C-H | C=Cc1c[c]cc(C(F)(F)F)n1 + hydrogen atom ([H]) | 4.889 |
| C-H | C=Cc1cc[c]c(C(F)(F)F)n1 + hydrogen atom ([H]) | 4.984 |

FC(F)(F)OC1C=N1:

| bond | radicals formed | bond dissociation enthalpy (eV) |
| --- | --- | --- |
| C-F | fluorine atom ([F]) + F[C](F)OC1C=N1 | 5.548 |
| C-O | [O]C(F)(F)F + [CH]1C=N1 | 4.528 |
| C-H | FC(F)(F)O[C]1C=N1 + hydrogen atom ([H]) | 4.642 |
| C-H | FC(F)(F)OC1[C]=N1 + hydrogen atom ([H]) | 4.400 |

CC(C)CC(=O)CCl:

| bond | radicals formed | bond dissociation enthalpy (eV) |
| --- | --- | --- |
| C-C | methyl radical ([CH3]) + C[CH]CC(=O)CCl | 3.841 |
| C-C | isopropyl radical (C[CH]C) + [CH2]C(=O)CCl | 3.558 |
| C-C | [CH2]C(C)C + O=[C]CCl | 3.665 |
| C-C | CC(C)C[C]=O + [CH2]Cl | 3.456 |
| C-Cl | [CH2]C(=O)CC(C)C + chlorine atom ([Cl]) | 3.308 |
| C-H | [CH2]C(C)CC(=O)CCl + hydrogen atom ([H]) | 4.421 |
| C-H | C[C](C)CC(=O)CCl + hydrogen atom ([H]) | 4.198 |
| C-H | CC(C)[CH]C(=O)CCl + hydrogen atom ([H]) | 3.963 |
| C-H | CC(C)CC(=O)[CH]Cl + hydrogen atom ([H]) | 3.970 |

O=C(Oc1ocnc1CSc1ccccn1)c1ncco1:

| bond | radicals formed | bond dissociation enthalpy (eV) |
| --- | --- | --- |
| C-O | O=[C]c1ncco1 + [O]c1ocnc1CSc1ccccn1 | 2.488 |
| C-O | [O]C(=O)c1ncco1 + [c]1ocnc1CSc1ccccn1 | 4.765 |
| C-C | O=C(Oc1[c]nco1)c1ncco1 + [CH2]Sc1ccccn1 | 4.689 |
| C-S | [CH2]c1ncoc1OC(=O)c1ncco1 + [S]c1ccccn1 | 2.842 |
| C-S | O=C(Oc1ocnc1C[S])c1ncco1 + [c]1ccccn1 | 3.826 |
| C-C | O=[C]Oc1ocnc1CSc1ccccn1 + [c]1ncco1 | 4.735 |
| C-H | O=C(Oc1o[c]nc1CSc1ccccn1)c1ncco1 + hydrogen atom ([H]) | 5.144 |
| C-H | O=C(Oc1ocnc1[CH]Sc1ccccn1)c1ncco1 + hydrogen atom ([H]) | 3.862 |
| C-H | O=C(Oc1ocnc1CSc1[c]cccn1)c1ncco1 + hydrogen atom ([H]) | 4.940 |
| C-H | O=C(Oc1ocnc1CSc1c[c]ccn1)c1ncco1 + hydrogen atom ([H]) | 4.861 |
| C-H | O=C(Oc1ocnc1CSc1cc[c]cn1)c1ncco1 + hydrogen atom ([H]) | 4.950 |
| C-H | O=C(Oc1ocnc1CSc1ccc[c]n1)c1ncco1 + hydrogen atom ([H]) | 4.702 |
| C-H | O=C(Oc1ocnc1CSc1ccccn1)c1n[c]co1 + hydrogen atom ([H]) | 5.169 |
| C-H | O=C(Oc1ocnc1CSc1ccccn1)c1nc[c]o1 + hydrogen atom ([H]) | 5.268 |